# Reaction enthalpies from bond strengths, calculated (gas phase, 298.15 K, bond dissociation enthalpies in kcal/mol, ±0.6 kcal/mol)

OCc1ccc2ccc(O)nc2c1 + CCl (chloromethane) -> CO (methanol) + Oc1ccc2ccc(CCl)cc2n1; broken O-C in OCc1ccc2ccc(O)nc2c1 80.9, C-Cl in CCl (chloromethane) 83.6; formed O-C in CO (methanol) 91.8, C-Cl in Oc1ccc2ccc(CCl)cc2n1 70.9; ΔH 164.5 - 162.7 = 1.8 kcal/mol

OCc1ccc2cc(C(F)(F)F)oc2c1 + C (methane) -> CC(O)c1ccc2cc(C(F)(F)F)oc2c1 + [H][H] (hydrogen); broken C-H in OCc1ccc2cc(C(F)(F)F)oc2c1 82.0, C-H in C (methane) 104.7; formed C-C in CC(O)c1ccc2cc(C(F)(F)F)oc2c1 74.5, H-H in [H][H] (hydrogen) 104.1; ΔH 186.7 - 178.6 = 8.1 kcal/mol